# Bond dissociation enthalpy by substituent, calculated (gas phase, 298.15 K, machine-learned potential, ±2 kJ/mol)

{"substituent": "isopropyl", "molecule": "CC(C)Cc1cccc(OS(C)(=O)=O)c1", "product": "CC(C)Cc1cc[c]c(OS(C)(=O)=O)c1 + [H]", "bond_dissociation_enthalpy_kj_per_mol": 480}
{"substituent": "methyl", "molecule": "CCc1cccc(OS(C)(=O)=O)c1", "product": "CCc1cc[c]c(OS(C)(=O)=O)c1 + [H]", "bond_dissociation_enthalpy_kj_per_mol": 481}
{"substituent": "H", "molecule": "Cc1cccc(OS(C)(=O)=O)c1", "product": "Cc1cc[c]c(OS(C)(=O)=O)c1 + [H]", "bond_dissociation_enthalpy_kj_per_mol": 481}
{"substituent": "dimethylamino", "molecule": "CN(C)Cc1cccc(OS(C)(=O)=O)c1", "product": "CN(C)Cc1cc[c]c(OS(C)(=O)=O)c1 + [H]", "bond_dissociation_enthalpy_kj_per_mol": 482}
{"substituent": "phenyl", "molecule": "CS(=O)(=O)Oc1cccc(Cc2ccccc2)c1", "product": "CS(=O)(=O)Oc1[c]ccc(Cc2ccccc2)c1 + [H]", "bond_dissociation_enthalpy_kj_per_mol": 482}
{"substituent": "nitro", "molecule": "CS(=O)(=O)Oc1cccc(C[N+](=O)[O-])c1", "product": "CS(=O)(=O)Oc1[c]ccc(C[N+](=O)[O-])c1 + [H]", "bond_dissociation_enthalpy_kj_per_mol": 484}
{"substituent": "ethynyl", "molecule": "C#CCc1cccc(OS(C)(=O)=O)c1", "product": "C#CCc1cc[c]c(OS(C)(=O)=O)c1 + [H]", "bond_dissociation_enthalpy_kj_per_mol": 485}
{"substituent": "methoxycarbonyl", "molecule": "COC(=O)Cc1cccc(OS(C)(=O)=O)c1", "product": "COC(=O)Cc1cc[c]c(OS(C)(=O)=O)c1 + [H]", "bond_dissociation_enthalpy_kj_per_mol": 485}

{"substituent": "acetyl", "molecule": "CC(=O)C1=CC1C", "product": "C[C]1C=C1C(C)=O + [H]", "bond_dissociation_enthalpy_kj_per_mol": 362}
{"substituent": "4-cyanophenyl", "molecule": "CC1C=C1c1ccc(C#N)cc1", "product": "C[C]1C=C1c1ccc(C#N)cc1 + [H]", "bond_dissociation_enthalpy_kj_per_mol": 368}
{"substituent": "phenoxy", "molecule": "CC1C=C1Oc1ccccc1", "product": "C[C]1C=C1Oc1ccccc1 + [H]", "bond_dissociation_enthalpy_kj_per_mol": 402}
{"substituent": "fluoro", "molecule": "CC1C=C1F", "product": "C[C]1C=C1F + [H]", "bond_dissociation_enthalpy_kj_per_mol": 406}
{"substituent": "4-aminophenyl", "molecule": "CC1C=C1c1ccc(N)cc1", "product": "C[C]1C=C1c1ccc(N)cc1 + [H]", "bond_dissociation_enthalpy_kj_per_mol": 408}
{"substituent": "4-methoxyphenyl", "molecule": "COc1ccc(C2=CC2C)cc1", "product": "COc1ccc(C2=C[C]2C)cc1 + [H]", "bond_dissociation_enthalpy_kj_per_mol": 409}
{"substituent": "methyl", "molecule": "CC1=CC1C", "product": "C[C]1C=C1C + [H]", "bond_dissociation_enthalpy_kj_per_mol": 411}
{"substituent": "allyl", "molecule": "C=CCC1=CC1C", "product": "C=CCC1=C[C]1C + [H]", "bond_dissociation_enthalpy_kj_per_mol": 411}
{"substituent": "H", "molecule": "CC1C=C1", "product": "C[C]1C=C1 + [H]", "bond_dissociation_enthalpy_kj_per_mol": 414}